**Computed conformers (gas phase, atoms numbered as in the SMILES, hydrogens last, ±0.1 kcal/mol)**

**N[C@@H](O)[C@@H]1CCCC[C@@H]1OC1CCCCCC1**

conformer,shape,energy above the lowest (kcal/mol)
1,H18-N1-C2-O3 57°; N1-C2-O3-H21 -172°; N1-C2-C4-C5 -176°; C8-C9-O10-C11 116°; C9-O10-C11-C12 162°; C2 on C4 equatorial; O10 on C9 axial,0.00
2,H18-N1-C2-O3 -56°; N1-C2-O3-H21 77°; N1-C2-C4-C5 77°; C8-C9-O10-C11 86°; C9-O10-C11-C12 81°; C2 on C4 axial; O10 on C9 equatorial; hydrogen bond O3-H···O10 1.99 Å,0.57
3,H18-N1-C2-O3 -170°; N1-C2-O3-H21 40°; N1-C2-C4-C5 -174°; C8-C9-O10-C11 155°; C9-O10-C11-C12 -71°; C2 on C4 axial; O10 on C9 equatorial; hydrogen bond N1-H···O10 2.02 Å,0.92
4,H18-N1-C2-O3 175°; N1-C2-O3-H21 -39°; N1-C2-C4-C5 -164°; C8-C9-O10-C11 86°; C9-O10-C11-C12 82°; C2 on C4 axial; O10 on C9 equatorial; hydrogen bond N1-H···O10 2.21 Å,1.41
5,H18-N1-C2-O3 -78°; N1-C2-O3-H21 -43°; N1-C2-C4-C5 -68°; C8-C9-O10-C11 170°; C9-O10-C11-C12 -59°; C2 on C4 axial; O10 on C9 equatorial,3.53

**NCN(C=O)Cc1ccc(C(F)(F)F)cc1**

conformer,shape,energy above the lowest (kcal/mol)
1,H17-N1-C2-N3 61°; N1-C2-N3-C4 98°; C2-N3-C4-O5 -173°; C2-N3-C6-C7 78°; N3-C6-C7-C8 64°,0.00
2,H17-N1-C2-N3 164°; N1-C2-N3-C4 119°; C2-N3-C4-O5 175°; C2-N3-C6-C7 -79°; N3-C6-C7-C8 -72°,0.06
3,H17-N1-C2-N3 -53°; N1-C2-N3-C4 114°; C2-N3-C4-O5 175°; C2-N3-C6-C7 -73°; N3-C6-C7-C8 117°,0.19
4,H17-N1-C2-N3 58°; N1-C2-N3-C4 71°; C2-N3-C4-O5 1°; C2-N3-C6-C7 64°; N3-C6-C7-C8 61°,0.51
5,H17-N1-C2-N3 173°; N1-C2-N3-C4 125°; C2-N3-C4-O5 175°; C2-N3-C6-C7 101°; N3-C6-C7-C8 82°,1.30